Calculated geometry (gas phase, Å, at the energy minimum)

N#C/C=N/C(=O)COc1ccccc1, C10H8N2O2:

Rotational constants (GHz): 0.841, 0.607, 0.446

22
N#C/C=N/C(=O)COc1ccccc1
H -0.36 3.59 -0.61
C -0.65 2.55 -0.51
H -1.65 -1.17 -0.14
H -2.34 2.96 0.74
H 0.98 1.82 -1.73
C 0.70 -2.32 0.13
C -0.25 0.23 -1.01
N 3.49 0.70 2.55
N 1.78 -1.58 0.64
O 0.57 -0.66 -1.65
C -1.36 -0.13 -0.25
O 0.16 -3.20 0.75
H 0.56 -0.42 1.86
H -0.61 -2.38 -1.55
C 2.65 0.07 2.07
H 1.11 -2.57 -1.95
C 0.11 1.57 -1.14
H -2.97 0.58 0.96
C -1.76 2.20 0.25
C 0.39 -2.02 -1.33
C 1.55 -0.68 1.51
C -2.11 0.86 0.38

N#CCC(=O)/N=C/[C@@H]1CO1, C6H6N2O2:

Rotational constants (GHz): 2.194, 0.767, 0.601

16
N#CCC(=O)/N=C/[C@@H]1CO1
H 3.54 -0.53 -0.29
H -0.19 1.01 1.15
C -2.72 1.14 0.02
H -2.32 -1.04 0.15
C 2.54 -0.85 -0.55
N 1.64 0.52 -2.60
H -3.61 1.00 -0.57
C 1.64 -0.67 0.66
O -2.80 0.66 1.36
C -1.97 -0.05 0.44
H 2.56 -1.91 -0.81
C 2.05 -0.10 -1.71
O 2.08 -0.49 1.77
H -2.19 2.08 -0.11
C -0.53 0.08 0.70
N 0.28 -0.86 0.38

N#CCC(=O)/N=C\[C@@H]1CO1, C6H6N2O2:

Rotational constants (GHz): 1.833, 1.374, 1.076

16
N#CCC(=O)/N=C\[C@@H]1CO1
H 0.11 0.43 -2.30
C -0.72 -1.69 1.00
C -0.47 1.48 0.17
O -1.55 -1.15 -1.17
C 0.14 -1.06 2.00
H 1.88 0.94 -2.35
O 1.27 -0.08 -0.60
C -1.18 -0.74 -0.10
C 1.01 0.70 -1.77
H -1.60 -2.10 1.48
C 0.88 1.28 -0.42
H -0.70 2.48 0.52
N 0.81 -0.53 2.78
H 1.66 1.93 -0.05
H -0.19 -2.50 0.51
N -1.36 0.59 0.30